Enthalpies of homolysis of NC(=O)c1c[nH]c2cc(S)ccc12 (computed, gas phase, 298.15 K, from a machine-learned potential, ±2 kJ/mol)

bond	radicals formed	enthalpy of homolysis (kJ/mol)
C-H	NC(=O)c1[c][nH]c2cc(S)ccc12 + [H]	496
C-H	NC(=O)c1c[nH]c2[c]c(S)ccc12 + [H]	477
C-H	NC(=O)c1c[nH]c2cc(S)[c]cc12 + [H]	474
C-H	NC(=O)c1c[nH]c2cc(S)c[c]c12 + [H]	465
C-C	N[C]=O + Sc1ccc2[c]c[nH]c2c1	458
N-H	[NH]C(=O)c1c[nH]c2cc(S)ccc12 + [H]	454
C-N	[NH2] + O=[C]c1c[nH]c2cc(S)ccc12	403
N-H	NC(=O)C1=C[N]c2cc(S)ccc21 + [H]	380
C-S	NC(=O)c1c[nH]c2c[c]ccc12 + [SH]	367
S-H	NC(=O)c1c[nH]c2cc([S])ccc12 + [H]	328